Bond lengths and angles (calculated, isolated molecules, atoms numbered as in the SMILES, hydrogens last):

COC/C=C/C(C)C

| bond | length (Å) |
| --- | --- |
| C1-O2 | 1.410 |
| O2-C3 | 1.418 |
| C3-C4 | 1.497 |
| C4=C5 | 1.333 |
| C5-C6 | 1.498 |
| C6-C7 | 1.527 |
| C6-C8 | 1.527 |

| angle | value (degrees) |
| --- | --- |
| C1-O2-C3 | 112.2 |
| O2-C3-C4 | 112.6 |
| C3-C4-C5 | 123.9 |
| C4-C5-C6 | 125.4 |
| C5-C6-C7 | 110.2 |
| C5-C6-C8 | 110.6 |
| C7-C6-C8 | 110.5 |

O=C(O)CCC(=O)OC(F)(F)F

| bond | length (Å) |
| --- | --- |
| O1=C2 | 1.203 |
| C2-O3 | 1.344 |
| C2-C4 | 1.505 |
| C4-C5 | 1.514 |
| C5-C6 | 1.500 |
| C6=O7 | 1.191 |
| C6-O8 | 1.384 |
| O8-C9 | 1.370 |
| C9-F10 | 1.321 |
| C9-F11 | 1.323 |
| C9-F12 | 1.320 |

| angle | value (degrees) |
| --- | --- |
| O1-C2-O3 | 123.2 |
| O1-C2-C4 | 125.1 |
| O3-C2-C4 | 111.8 |
| C2-C4-C5 | 111.1 |
| C4-C5-C6 | 111.2 |
| C5-C6-O7 | 127.1 |
| C5-C6-O8 | 109.2 |
| O7-C6-O8 | 123.7 |
| C6-O8-C9 | 118.1 |
| O8-C9-F10 | 106.5 |
| O8-C9-F11 | 111.9 |
| O8-C9-F12 | 112.2 |
| F10-C9-F11 | 108.5 |
| F10-C9-F12 | 108.7 |

C=C[C@@H](Cc1nnco1)[C@H](CN)c1ncnnc1N(C)C

| bond | length (Å) |
| --- | --- |
| C1=C2 | 1.333 |
| C2-C3 | 1.502 |
| C3-C4 | 1.538 |
| C4-C5 | 1.483 |
| C5:N6 | 1.289 |
| N6:N7 | 1.404 |
| N7:C8 | 1.284 |
| C8:O9 | 1.353 |
| C3-C10 | 1.551 |
| C10-C11 | 1.532 |
| C11-N12 | 1.460 |
| C10-C13 | 1.505 |
| C13:N14 | 1.320 |
| N14:C15 | 1.343 |
| C15:N16 | 1.318 |
| N16:N17 | 1.337 |
| N17:C18 | 1.327 |
| C18-N19 | 1.395 |
| N19-C20 | 1.459 |
| N19-C21 | 1.459 |
| O9:C5 | 1.361 |
| C18:C13 | 1.424 |

| angle | value (degrees) |
| --- | --- |
| C1-C2-C3 | 123.1 |
| C2-C3-C4 | 109.0 |
| C2-C3-C10 | 114.1 |
| C4-C3-C10 | 112.5 |
| C3-C4-C5 | 113.7 |
| C4-C5-N6 | 128.5 |
| C4-C5-O9 | 118.8 |
| N6-C5-O9 | 112.7 |
| C5-N6-N7 | 106.2 |
| N6-N7-C8 | 105.5 |
| N7-C8-O9 | 113.7 |
| C8-O9-C5 | 101.9 |
| C3-C10-C11 | 111.1 |
| C3-C10-C13 | 113.3 |

C#CN1CC[C@@](CC)(S(C)(=O)=O)[C@@H]1C(=O)C(=O)O

| bond | length (Å) |
| --- | --- |
| C1#C2 | 1.207 |
| C2-N3 | 1.342 |
| N3-C4 | 1.469 |
| C4-C5 | 1.530 |
| C5-C6 | 1.541 |
| C6-C7 | 1.536 |
| C7-C8 | 1.525 |
| C6-S9 | 1.825 |
| S9-C10 | 1.769 |
| S9=O11 | 1.436 |
| S9=O12 | 1.436 |
| C6-C13 | 1.540 |
| C13-C14 | 1.525 |
| C14=O15 | 1.210 |
| C14-C16 | 1.540 |
| C16=O17 | 1.199 |
| C16-O18 | 1.326 |
| C13-N3 | 1.455 |

| angle | value (degrees) |
| --- | --- |
| C1-C2-N3 | 179.2 |
| C2-N3-C4 | 120.4 |
| C2-N3-C13 | 119.3 |
| C4-N3-C13 | 113.6 |
| N3-C4-C5 | 104.3 |
| C4-C5-C6 | 107.0 |
| C5-C6-C7 | 111.1 |
| C5-C6-S9 | 109.5 |
| C5-C6-C13 | 105.1 |
| C7-C6-S9 | 106.9 |
| C7-C6-C13 | 115.6 |
| S9-C6-C13 | 108.5 |
| C6-C7-C8 | 117.3 |
| C6-S9-C10 | 106.8 |

CC(C)c1cccc(/C=C\CCN)c1

| bond | length (Å) |
| --- | --- |
| C1-C2 | 1.527 |
| C2-C3 | 1.528 |
| C2-C4 | 1.511 |
| C4:C5 | 1.396 |
| C5:C6 | 1.389 |
| C6:C7 | 1.390 |
| C7:C8 | 1.396 |
| C8-C9 | 1.475 |
| C9=C10 | 1.340 |
| C10-C11 | 1.496 |
| C11-C12 | 1.534 |
| C12-N13 | 1.458 |
| C8:C14 | 1.398 |
| C14:C4 | 1.392 |

| angle | value (degrees) |
| --- | --- |
| C1-C2-C3 | 110.7 |
| C1-C2-C4 | 111.4 |
| C3-C2-C4 | 111.4 |
| C2-C4-C5 | 121.1 |
| C2-C4-C14 | 120.4 |
| C5-C4-C14 | 118.5 |
| C4-C5-C6 | 120.5 |
| C5-C6-C7 | 120.3 |
| C6-C7-C8 | 120.4 |
| C7-C8-C9 | 119.4 |
| C7-C8-C14 | 118.5 |
| C9-C8-C14 | 122.1 |
| C8-C9-C10 | 127.0 |
| C9-C10-C11 | 127.9 |

N#CC[N@@]1C[C@H]1CO

| bond | length (Å) |
| --- | --- |
| N1#C2 | 1.156 |
| C2-C3 | 1.467 |
| C3-N4 | 1.455 |
| N4-C5 | 1.464 |
| C5-C6 | 1.481 |
| C6-C7 | 1.505 |
| C7-O8 | 1.411 |
| C6-N4 | 1.474 |

| angle | value (degrees) |
| --- | --- |
| N1-C2-C3 | 176.1 |
| C2-C3-N4 | 109.9 |
| C3-N4-C5 | 114.5 |
| C3-N4-C6 | 117.8 |
| C5-N4-C6 | 60.6 |
| N4-C5-C6 | 60.0 |
| C5-C6-C7 | 121.1 |
| C5-C6-N4 | 59.4 |
| C7-C6-N4 | 123.5 |
| C6-C7-O8 | 112.7 |